Calculated conformers of CO[C@]12C[C@H](CNc3nn[nH]n3)C[C@H]1CC[C@H]2N (gas phase, atoms numbered as in the SMILES, hydrogens last, machine-learned potential, ±0.1 kcal/mol):

conformer	shape	energy above the lowest (kcal/mol)
1	C1-O2-C3-C4 -73°; C4-C5-C6-N7 -67°; C5-C6-N7-C8 -172°; C6-N7-C8-N9 19°; C16-C17-N18-H37 50°; hydrogen bond N7-H···O2 1.91 Å	0.00
2	C1-O2-C3-C4 -179°; C4-C5-C6-N7 -65°; C5-C6-N7-C8 -172°; C6-N7-C8-N9 21°; C16-C17-N18-H37 53°; hydrogen bond N7-H···O2 1.89 Å	1.05
3	C1-O2-C3-C4 176°; C4-C5-C6-N7 45°; C5-C6-N7-C8 156°; C6-N7-C8-N9 -27°; C16-C17-N18-H37 178°	1.11
4	C1-O2-C3-C4 67°; C4-C5-C6-N7 59°; C5-C6-N7-C8 65°; C6-N7-C8-N9 -158°; C16-C17-N18-H37 57°	1.13
5	C1-O2-C3-C4 -176°; C4-C5-C6-N7 64°; C5-C6-N7-C8 175°; C6-N7-C8-N9 163°; C16-C17-N18-H37 -69°	1.29